Tautomers (calculated, gas phase, 298.15 K, from a machine-learned potential, ±0.018 eV)

tautomer A	tautomer B	ΔH (A to B) (eV)	ΔG (A to B) (eV)
O=C(O)CC(O)C(=O)CO	O=CC(O)C(O)CC(=O)O	0.074	0.074
O=C(O)CC(O)C(=O)CO	O=CC(O)C(O)C=C(O)O	1.088	1.107
O=C(O)CC(O)C(=O)CO	O=C(O)CC(=O)C(O)CO	0.058	0.076
O=C(O)CC(O)C(=O)CO	O=C(O)CC(O)=C(O)CO	0.403	0.389
C=C(NC(C)=O)C1CO1	C=C(O)NC(=C)C1CO1	1.030	1.057
C=C(NC(C)=O)C1CO1	C=C(N=C(C)O)C1CO1	0.479	0.514
C=C(NC(C)=O)C1CO1	CC(=O)N=C(C)C1CO1	0.226	0.197
C=C(NC(C)=O)C1CO1	C=C(O)N=C(C)C1CO1	0.894	0.913
COOC(=O)CC(N)=O	COOC(=O)CC(=N)O	0.572	0.587
COOC(=O)CC(N)=O	COOC(O)=CC(=N)O	1.260	1.282
COOC(=O)CC(N)=O	COOC(=O)C=C(N)O	0.311	0.345
COOC(=O)CC(N)=O	COOC(O)=CC(N)=O	0.460	0.471